A relaxed molecule, calculated positions (Å). Atoms in the order of the SMILES, hydrogens last

O=N[C@H](CO)CCF:

16
O=N[C@H](CO)CCF
O -1.165 0.819 2.025
N -0.121 0.872 1.420
C 0.126 -0.292 0.532
C 1.611 -0.605 0.634
O 2.418 0.442 0.136
C -0.279 0.128 -0.880
C -1.774 0.160 -1.077
F -2.291 -1.120 -0.913
H -0.481 -1.132 0.873
H 1.830 -1.483 0.027
H 1.866 -0.841 1.670
H 2.256 1.216 0.681
H 0.136 1.112 -1.103
H 0.164 -0.572 -1.589
H -2.026 0.489 -2.084
H -2.271 0.805 -0.353